Computed reaction enthalpies from bond strengths (isolated molecules, 298.15 K, bond dissociation enthalpies in kJ/mol, ±2 kJ/mol):

N#CCCOS(=O)(=O)O + Cl → N#CCCl + COS(=O)(=O)O: ΔH 61.5 kJ/mol
  broken: C-C in N#CCCOS(=O)(=O)O 353.2, Cl-H in Cl 431.1
  formed: C-Cl in N#CCCl 297.3, C-H in COS(=O)(=O)O 425.5

O=CCOS(=O)(=O)O + C → COS(=O)(=O)O + CC=O: ΔH 17.6 kJ/mol
  broken: O-C in O=CCOS(=O)(=O)O 348.7, C-H in C 438.0
  formed: O-C in COS(=O)(=O)O 370.5, C-H in CC=O 398.6